Geometry of N#CCC[C@H](C(=O)O)c1ccc(N)cc1, C11H12N2O2, computed (gas phase, Å, at the energy minimum):

Rotational constants (GHz): 0.733, 0.454, 0.339

27
N#CCC[C@H](C(=O)O)c1ccc(N)cc1 C11H12N2O2
H -1.703 2.255 3.811
O -0.964 -0.506 -3.207
C 0.080 -1.103 -1.112
C 1.433 -0.744 -1.727
H -0.636 1.522 -1.398
N 2.736 -2.870 0.689
H 1.702 -1.490 -2.475
C -0.655 1.203 -0.363
H -2.641 -1.901 -2.571
C -0.343 -0.119 -0.040
C -1.048 1.726 1.965
C 2.539 -0.643 -0.675
H 1.352 0.213 -2.241
H 2.321 0.163 0.027
H 0.131 -2.094 -0.659
H -0.756 0.090 3.326
H -0.146 -1.521 1.570
H -1.240 3.135 0.355
N -1.340 2.656 2.962
H 3.494 -0.423 -1.149
O -1.989 -1.974 -1.862
H -1.899 3.434 2.656
C 2.675 -1.881 0.093
C -0.979 -1.147 -2.187
C -1.003 2.114 0.623
C -0.388 -0.502 1.298
C -0.733 0.406 2.291